Electron affinities of radicals (computed, gas phase, 298.15 K, from a machine-learned potential, ±0.5 kcal/mol)

| radical | anion | electron affinity (kcal/mol) |
| --- | --- | --- |
| C=CCc1ccc([O])[nH]1 | C=CCc1ccc([O-])[nH]1 | 32.1 |
| C=CCC1=CC=C(O)[N]1 | C=CCc1ccc(O)[n-]1 | 41.8 |
| [CH2]C(=O)c1ccc(CC=C)[nH]1 | C=CCc1ccc(C([CH2-])=O)[nH]1 | 46.3 |
| C=CC1=CC=C(CC)[N]1 | C=Cc1ccc(CC)[n-]1 | 47.4 |
| C=CCC1=CC=C(SC)[N]1 | C=CCc1ccc(SC)[n-]1 | 48.8 |
| C=C(C)C1=CC=C[N]1 | C=C(C)c1ccc[n-]1 | 49.1 |
| C=CCC1=CC=C[N]1 | C=CCc1ccc[n-]1 | 49.4 |
| C=CCC1=CC=C(F)[N]1 | C=CCc1ccc(F)[n-]1 | 51.1 |
| C=CC1=CC=C(c2cccs2)[N]1 | C=Cc1ccc(-c2cccs2)[n-]1 | 52.3 |
| C=CCC1=CC=C(c2ccccc2)[N]1 | C=CCc1ccc(-c2ccccc2)[n-]1 | 52.5 |
| C=CC1=CC=C(c2ccccc2)[N]1 | C=Cc1ccc(-c2ccccc2)[n-]1 | 53.1 |
| C=CCC1=CC=C(c2ccncc2)[N]1 | C=CCc1ccc(-c2ccncc2)[n-]1 | 60.5 |
| C=CCC1=CC=C(C(C)=O)[N]1 | C=CCc1ccc(C(C)=O)[n-]1 | 64.0 |
| C=CC1=CC=C(C#N)[N]1 | C=Cc1ccc(C#N)[n-]1 | 69.2 |